## Calculated effects of one substituent (gas phase, 298.15 K, from a machine-learned potential, ±0.5 kcal/mol)

### Bond dissociation enthalpy

| substituent | molecule | product | bond dissociation enthalpy (kcal/mol) |
| --- | --- | --- | --- |
| bromo | O=C1CC(Br)CN1CO | O=C1CC(Br)[CH]N1CO + [H] | 89.1 |
| methylsulfonyl | CS(=O)(=O)C1CC(=O)N(CO)C1 | CS(=O)(=O)C1[CH]N(CO)C(=O)C1 + [H] | 90.8 |
| chloro | O=C1CC(Cl)CN1CO | O=C1CC(Cl)[CH]N1CO + [H] | 91.5 |
| nitro | O=C1CC([N+](=O)[O-])CN1CO | O=C1CC([N+](=O)[O-])[CH]N1CO + [H] | 91.7 |
| methylthio | CSC1CC(=O)N(CO)C1 | CSC1[CH]N(CO)C(=O)C1 + [H] | 92.2 |
| acetamido | CC(=O)NC1CC(=O)N(CO)C1 | CC(=O)NC1[CH]N(CO)C(=O)C1 + [H] | 92.4 |
| acetyl | CC(=O)C1CC(=O)N(CO)C1 | CC(=O)C1[CH]N(CO)C(=O)C1 + [H] | 92.5 |
| mercapto | O=C1CC(S)CN1CO | O=C1CC(S)[CH]N1CO + [H] | 92.6 |
| tert-butyl | CC(C)(C)C1CC(=O)N(CO)C1 | CC(C)(C)C1[CH]N(CO)C(=O)C1 + [H] | 92.7 |
| fluoro | O=C1CC(F)CN1CO | O=C1CC(F)[CH]N1CO + [H] | 92.8 |
| acetoxy | CC(=O)OC1CC(=O)N(CO)C1 | CC(=O)OC1[CH]N(CO)C(=O)C1 + [H] | 92.9 |
| carboxy | O=C(O)C1CC(=O)N(CO)C1 | O=C(O)C1[CH]N(CO)C(=O)C1 + [H] | 93.1 |
| phenyl | O=C1CC(c2ccccc2)CN1CO | O=C1CC(c2ccccc2)[CH]N1CO + [H] | 93.2 |
| trifluoromethyl | O=C1CC(C(F)(F)F)CN1CO | O=C1CC(C(F)(F)F)[CH]N1CO + [H] | 93.3 |
| formyl | O=CC1CC(=O)N(CO)C1 | O=CC1[CH]N(CO)C(=O)C1 + [H] | 93.4 |
| methoxy | COC1CC(=O)N(CO)C1 | COC1[CH]N(CO)C(=O)C1 + [H] | 93.4 |
| benzyl | O=C1CC(Cc2ccccc2)CN1CO | O=C1CC(Cc2ccccc2)[CH]N1CO + [H] | 93.4 |
| methoxycarbonyl | COC(=O)C1CC(=O)N(CO)C1 | COC(=O)C1[CH]N(CO)C(=O)C1 + [H] | 93.4 |
| carbamoyl | NC(=O)C1CC(=O)N(CO)C1 | NC(=O)C1[CH]N(CO)C(=O)C1 + [H] | 93.5 |
| H | O=C1CCCN1CO | O=C1CC[CH]N1CO + [H] | 93.6 |
| isopropyl | CC(C)C1CC(=O)N(CO)C1 | CC(C)C1[CH]N(CO)C(=O)C1 + [H] | 93.6 |
| ethyl | CCC1CC(=O)N(CO)C1 | CCC1[CH]N(CO)C(=O)C1 + [H] | 93.6 |
| amino | NC1CC(=O)N(CO)C1 | NC1[CH]N(CO)C(=O)C1 + [H] | 93.7 |
| cyclopropyl | O=C1CC(C2CC2)CN1CO | O=C1CC(C2CC2)[CH]N1CO + [H] | 93.7 |
| methyl | CC1CC(=O)N(CO)C1 | CC1[CH]N(CO)C(=O)C1 + [H] | 93.7 |
| hydroxy | O=C1CC(O)CN1CO | O=C1CC(O)[CH]N1CO + [H] | 93.8 |
| vinyl | C=CC1CC(=O)N(CO)C1 | C=CC1[CH]N(CO)C(=O)C1 + [H] | 93.8 |
| aminomethyl | NCC1CC(=O)N(CO)C1 | NCC1[CH]N(CO)C(=O)C1 + [H] | 93.9 |
| hydroxymethyl | O=C1CC(CO)CN1CO | O=C1CC(CO)[CH]N1CO + [H] | 94.1 |
| dimethylamino | CN(C)C1CC(=O)N(CO)C1 | CN(C)C1[CH]N(CO)C(=O)C1 + [H] | 94.3 |
| cyano | N#CC1CC(=O)N(CO)C1 | N#CC1[CH]N(CO)C(=O)C1 + [H] | 94.4 |
| ethynyl | C#CC1CC(=O)N(CO)C1 | C#CC1[CH]N(CO)C(=O)C1 + [H] | 94.7 |

| substituent | molecule | product | bond dissociation enthalpy (kcal/mol) |
| --- | --- | --- | --- |
| bromo | BrCC#CCC1CC1 | BrCC#C[CH]C1CC1 + [H] | 85.5 |
| methylthio | CSCC#CCC1CC1 | CSCC#C[CH]C1CC1 + [H] | 85.8 |
| fluoro | FCC#CCC1CC1 | FCC#C[CH]C1CC1 + [H] | 85.8 |
| hydroxy | OCC#CCC1CC1 | OCC#C[CH]C1CC1 + [H] | 85.9 |
| acetoxy | CC(=O)OCC#CCC1CC1 | CC(=O)OCC#C[CH]C1CC1 + [H] | 85.9 |
| benzyl | C(#CCC1CC1)CCc1ccccc1 | C(#CCCc1ccccc1)[CH]C1CC1 + [H] | 85.9 |
| amino | NCC#CCC1CC1 | NCC#C[CH]C1CC1 + [H] | 86.0 |
| nitro | O=[N+]([O-])CC#CCC1CC1 | O=[N+]([O-])CC#C[CH]C1CC1 + [H] | 86.0 |
| tert-butyl | CC(C)(C)CC#CCC1CC1 | CC(C)(C)CC#C[CH]C1CC1 + [H] | 86.0 |
| phenyl | C(#CCC1CC1)Cc1ccccc1 | C(#CCc1ccccc1)[CH]C1CC1 + [H] | 86.0 |
| methylsulfonyl | CS(=O)(=O)CC#CCC1CC1 | CS(=O)(=O)CC#C[CH]C1CC1 + [H] | 86.0 |
| isopropyl | CC(C)CC#CCC1CC1 | CC(C)CC#C[CH]C1CC1 + [H] | 86.0 |
| methyl | CCC#CCC1CC1 | CCC#C[CH]C1CC1 + [H] | 86.1 |
| dimethylamino | CN(C)CC#CCC1CC1 | CN(C)CC#C[CH]C1CC1 + [H] | 86.1 |
| cyclopropyl | C(#CCC1CC1)CC1CC1 | C(#CCC1CC1)[CH]C1CC1 + [H] | 86.1 |
| mercapto | SCC#CCC1CC1 | SCC#C[CH]C1CC1 + [H] | 86.1 |
| ethyl | CCCC#CCC1CC1 | CCCC#C[CH]C1CC1 + [H] | 86.1 |
| acetyl | CC(=O)CC#CCC1CC1 | CC(=O)CC#C[CH]C1CC1 + [H] | 86.1 |
| H | CC#CCC1CC1 | CC#C[CH]C1CC1 + [H] | 86.1 |
| vinyl | C=CCC#CCC1CC1 | C=CCC#C[CH]C1CC1 + [H] | 86.1 |
| methoxy | COCC#CCC1CC1 | COCC#C[CH]C1CC1 + [H] | 86.2 |
| acetamido | CC(=O)NCC#CCC1CC1 | CC(=O)NCC#C[CH]C1CC1 + [H] | 86.2 |
| formyl | O=CCC#CCC1CC1 | O=CCC#C[CH]C1CC1 + [H] | 86.3 |
| methoxycarbonyl | COC(=O)CC#CCC1CC1 | COC(=O)CC#C[CH]C1CC1 + [H] | 86.3 |
| aminomethyl | NCCC#CCC1CC1 | NCCC#C[CH]C1CC1 + [H] | 86.3 |
| chloro | ClCC#CCC1CC1 | ClCC#C[CH]C1CC1 + [H] | 86.3 |
| carboxy | O=C(O)CC#CCC1CC1 | O=C(O)CC#C[CH]C1CC1 + [H] | 86.3 |
| ethynyl | C#CCC#CCC1CC1 | C#CCC#C[CH]C1CC1 + [H] | 86.3 |
| hydroxymethyl | OCCC#CCC1CC1 | OCCC#C[CH]C1CC1 + [H] | 86.4 |
| cyano | N#CCC#CCC1CC1 | N#CCC#C[CH]C1CC1 + [H] | 86.4 |
| trifluoromethyl | FC(F)(F)CC#CCC1CC1 | FC(F)(F)CC#C[CH]C1CC1 + [H] | 86.5 |
| carbamoyl | NC(=O)CC#CCC1CC1 | NC(=O)CC#C[CH]C1CC1 + [H] | 86.5 |

### Esterification with methanol with CO

| substituent | molecule | product | reaction enthalpy (kcal/mol) |
| --- | --- | --- | --- |
| acetamido | C=CN(NC(C)=O)C(=O)O | C=CN(NC(C)=O)C(=O)OC + O | -5.0 |
| chloro | C=CN(Cl)C(=O)O | C=CN(Cl)C(=O)OC + O | -4.9 |
| dihydroxyboryl | C=CN(B(O)O)C(=O)O | C=CN(B(O)O)C(=O)OC + O | -4.6 |
| hydroxy | C=CN(O)C(=O)O | C=CN(O)C(=O)OC + O | -4.5 |
| H | C=CNC(=O)O | C=CNC(=O)OC + O | -4.5 |
| amino | C=CN(N)C(=O)O | C=CN(N)C(=O)OC + O | -3.8 |
| carbamoyl | C=CN(C(N)=O)C(=O)O | C=CN(C(N)=O)C(=O)OC + O | -2.7 |